Reaction enthalpies from bond strengths, calculated (gas phase, 298.15 K, bond dissociation enthalpies in kcal/mol, from a machine-learned potential, ±0.6 kcal/mol)

CC(=O)C1CC(S)CCC1=O + Cl (hydrogen chloride) -> O=C1CCC(S)CC1Cl + CC=O (acetaldehyde); broken C-C in CC(=O)C1CC(S)CCC1=O 74.3, Cl-H in Cl (hydrogen chloride) 103.0; formed C-Cl in O=C1CCC(S)CC1Cl 75.0, C-H in CC=O (acetaldehyde) 89.1; ΔH 177.3 - 164.1 = 13.2 kcal/mol

CC(=O)C1CCC(=O)C(Cc2ccccc2)C1 + Cl (hydrogen chloride) -> CC(=O)C1CCC(=O)C(Cc2ccccc2Cl)C1 + [H][H] (hydrogen); broken C-H in CC(=O)C1CCC(=O)C(Cc2ccccc2)C1 112.5, Cl-H in Cl (hydrogen chloride) 103.0; formed C-Cl in CC(=O)C1CCC(=O)C(Cc2ccccc2Cl)C1 98.5, H-H in [H][H] (hydrogen) 104.1; ΔH 215.5 - 202.6 = 12.9 kcal/mol

CC(=O)C1CCC(=O)C(N)C1 + BrBr (bromine) -> CC(=O)Br + NC1CC(Br)CCC1=O; broken C-C in CC(=O)C1CCC(=O)C(N)C1 81.6, Br-Br in BrBr (bromine) 46.0; formed C-Br in CC(=O)Br 69.3, C-Br in NC1CC(Br)CCC1=O 71.4; ΔH 127.6 - 140.7 = -13.1 kcal/mol